Bonds broken and formed, computed (isolated molecules, 298.15 K, bond dissociation enthalpies in kJ/mol, ±2 kJ/mol)

N=C(Cc1ccc([N+](=O)[O-])cc1)OCCF + methane, C → CCCF + N=C(O)Cc1ccc([N+](=O)[O-])cc1: ΔH -28 kJ/mol
  broken: C-O in N=C(Cc1ccc([N+](=O)[O-])cc1)OCCF 339, C-H in methane, C 438
  formed: C-C in CCCF 380, O-H in N=C(O)Cc1ccc([N+](=O)[O-])cc1 425

C#CCNC(=O)OCC + hydrogen sulfide, S → mercaptoacetylene, C#CS + CCOC(=O)NC: ΔH 23 kJ/mol
  broken: C-C in C#CCNC(=O)OCC 486, S-H in hydrogen sulfide, S 380
  formed: C-S in mercaptoacetylene, C#CS 450, C-H in CCOC(=O)NC 393